**Calculated isomers (isolated molecules, 298.15 K, machine-learned potential, ±0.2 kcal/mol)**

C5H6N2O2:

| isomer | relative enthalpy (kcal/mol) |
| --- | --- |
| Cc1nc(/C=N\O)co1 | 0.0 |
| Cc1nc(/C=N/O)co1 | 2.0 |

C9H12BrNOS:

| isomer | relative enthalpy (kcal/mol) |
| --- | --- |
| C[S@](=O)CC[C@@H](Br)c1ccncc1 | 0.0 |
| C[S@](=O)CC[C@H](Br)c1ccncc1 | 0.9 |

C9H19N3S:

| isomer | relative enthalpy (kcal/mol) |
| --- | --- |
| NN[C@]1(N)CCS[C@@H]2CCCC[C@H]21 | 0.0 |
| NN[C@]1(N)CCS[C@@H]2CCCC[C@@H]21 | 0.0 |
| NN[C@]1(N)CCS[C@H]2CCCC[C@H]21 | 0.1 |
| NN[C@]1(N)CCS[C@H]2CCCC[C@@H]21 | 5.9 |

C13H23N3O5Si:

| isomer | relative enthalpy (kcal/mol) |
| --- | --- |
| CN(O)C[Si@](CCO)(CO[C@]1(C)C[C@H]1[N+](=O)[O-])c1cc[nH]c1 | 0.0 |
| CN(O)C[Si@](CCO)(CO[C@]1(C)C[C@@H]1[N+](=O)[O-])c1cc[nH]c1 | 1.6 |
| CN(O)C[Si@](CCO)(CO[C@@]1(C)C[C@@H]1[N+](=O)[O-])c1cc[nH]c1 | 1.8 |
| CN(O)C[Si@](CCO)(CO[C@@]1(C)C[C@H]1[N+](=O)[O-])c1cc[nH]c1 | 3.0 |